**Computed acidities of O=C1NC(=O)C(C2CCC2)C1c1ccccc1 (gas phase, 298.15 K, ±3 kJ/mol)**

| ion formed | atom | deprotonation enthalpy (kJ/mol) |
| --- | --- | --- |
| O=C1[N-]C(=O)C(C2CCC2)C1c1ccccc1 | N | 1419.0 |
| O=C1NC(=O)C(C2CCC2)[C-]1c1ccccc1 | C | 1426.8 |
| O=C1NC(=O)C(c2ccccc2)[C-]1C1CCC1 | C | 1475.1 |